Torsional energies (calculated, gas phase, the rest relaxed at each angle, atoms numbered as in the SMILES, hydrogens last, ±0.1 kcal/mol)

Nc1ccc([C@@H](F)Cl)cc1:

| C4-C5-C6-F7 angle (degrees) | energy (kcal/mol) |
| --- | --- |
| 0 | 0.6 |
| 30 | 1.0 |
| 60 | 1.3 |
| 90 | 0.6 |
| 120 | 0.0 |
| 150 | 0.1 |
| 180 | 0.5 |
| 210 | 0.9 |
| 240 | 1.2 |
| 270 | 0.7 |
| 300 | 0.1 |
| 330 | 0.2 |

C[C@@H](O)C(F)F:

| C1-C2-C4-F5 angle (degrees) | energy (kcal/mol) |
| --- | --- |
| 0 | 4.7 |
| 30 | 3.5 |
| 60 | 2.1 |
| 90 | 4.6 |
| 120 | 4.6 |
| 150 | 2.7 |
| 180 | 1.3 |
| 210 | 4.4 |
| 240 | 6.3 |
| 270 | 2.6 |
| 300 | 0.0 |
| 330 | 2.0 |